## Conformers (computed, isolated molecules, atoms numbered as in the SMILES, hydrogens last, machine-learned potential, ±0.4 kJ/mol)

### C[C@@H]1CCC[C@@]1(Cl)OC(=O)[C@@H]1CCC[C@@H]2CCC[C@@H]21

conformer	shape	ΔE (kJ/mol)
1	C5-C6-O8-C9 -55°; C6-O8-C9-O10 7°; O8-C9-C11-C12 -162°; C9 on C11 equatorial; C16 on C15 equatorial; C18 on C19 axial	0.0
2	C5-C6-O8-C9 -57°; C6-O8-C9-O10 4°; O8-C9-C11-C12 -176°; C9 on C11 equatorial; C16 on C15 equatorial; C18 on C19 axial	0.3
3	C5-C6-O8-C9 -54°; C6-O8-C9-O10 0°; O8-C9-C11-C12 29°; C9 on C11 equatorial; C16 on C15 equatorial; C18 on C19 axial	5.4
4	C5-C6-O8-C9 173°; C6-O8-C9-O10 0°; O8-C9-C11-C12 -178°; C9 on C11 equatorial; C16 on C15 equatorial; C18 on C19 axial	7.1
5	C5-C6-O8-C9 59°; C6-O8-C9-O10 4°; O8-C9-C11-C12 -171°; C9 on C11 equatorial; C16 on C15 equatorial; C18 on C19 axial	9.7

### C[C@@H]1CCC[C@@]1(Cl)OC(=O)[C@@H]1CCC[C@H]2CCC[C@H]21

conformer	shape	ΔE (kJ/mol)
1	C5-C6-O8-C9 -57°; C6-O8-C9-O10 6°; O8-C9-C11-C12 -155°	0.0
2	C5-C6-O8-C9 -54°; C6-O8-C9-O10 1°; O8-C9-C11-C12 -93°	2.5
3	C5-C6-O8-C9 60°; C6-O8-C9-O10 1°; O8-C9-C11-C12 175°; C9 on C11 axial; C16 on C15 equatorial; C18 on C19 axial	2.6
4	C5-C6-O8-C9 -54°; C6-O8-C9-O10 2°; O8-C9-C11-C12 72°	2.8
5	C5-C6-O8-C9 -173°; C6-O8-C9-O10 -6°; O8-C9-C11-C12 -83°; C9 on C11 equatorial; C16 on C15 axial; C18 on C19 equatorial	3.0

### C[C@@H]1CCC[C@@]1(Cl)OC(=O)[C@H]1CCC[C@H]2CCC[C@H]21

conformer	shape	ΔE (kJ/mol)
1	C5-C6-O8-C9 -53°; C6-O8-C9-O10 0°; O8-C9-C11-C12 171°; C9 on C11 equatorial; C16 on C15 equatorial; C18 on C19 axial	0.0
2	C5-C6-O8-C9 61°; C6-O8-C9-O10 -2°; O8-C9-C11-C12 158°; C9 on C11 equatorial; C16 on C15 equatorial; C18 on C19 axial	7.8
3	C5-C6-O8-C9 175°; C6-O8-C9-O10 -6°; O8-C9-C11-C12 161°; C9 on C11 equatorial; C16 on C15 equatorial; C18 on C19 axial	9.0